## Conformers of CC(=O)OCC(=S)[N+](=O)[O-], calculated (gas phase, atoms numbered as in the SMILES, hydrogens last, ±0.1 kcal/mol)

conformer	shape	ΔE (kcal/mol)
1	C1-C2-O4-C5 178°; C2-O4-C5-C6 -77°; O4-C5-C6-S7 -3°; C5-C6-N8-O9 14°	0.00
2	C1-C2-O4-C5 -179°; C2-O4-C5-C6 74°; O4-C5-C6-S7 -147°; C5-C6-N8-O9 -108°	0.81
3	C1-C2-O4-C5 175°; C2-O4-C5-C6 -148°; O4-C5-C6-S7 -138°; C5-C6-N8-O9 51°	1.23
4	C1-C2-O4-C5 177°; C2-O4-C5-C6 -162°; O4-C5-C6-S7 -138°; C5-C6-N8-O9 -128°	1.25